## Calculated bond dissociation enthalpies (isolated molecules, 298.15 K, some bonds left out, ±0.5 kcal/mol)

### CCc1cnccc1S

bond	radicals formed	bond dissociation enthalpy (kcal/mol)
C-H	CCc1cnc[c]c1S + hydrogen atom ([H])	112.9
C-H	CCc1cn[c]cc1S + hydrogen atom ([H])	107.5
C-H	CCc1[c]nccc1S + hydrogen atom ([H])	107.0
C-C	ethyl radical ([CH2]C) + Sc1[c]cncc1	103.7
C-H	[CH2]Cc1cnccc1S + hydrogen atom ([H])	101.6
C-S	CCc1[c]ccnc1 + sulfanyl radical ([SH])	88.1
C-H	C[CH]c1cnccc1S + hydrogen atom ([H])	88.1
S-H	CCc1cnccc1[S] + hydrogen atom ([H])	83.6
C-C	methyl radical ([CH3]) + [CH2]c1cnccc1S	77.9

### O=[N+]([O-])OC1CCCC(O)C1

bond	radicals formed	bond dissociation enthalpy (kcal/mol)
O-H	[O]C1CCCC(O[N+](=O)[O-])C1 + hydrogen atom ([H])	106.7
C-H	O=[N+]([O-])OC1[CH]C(O)CCC1 + hydrogen atom ([H])	100.9
C-H	O=[N+]([O-])OC1CC[CH]C(O)C1 + hydrogen atom ([H])	100.0
C-H	O=[N+]([O-])OC1[CH]CCC(O)C1 + hydrogen atom ([H])	100.0
C-H	O=[N+]([O-])OC1C[CH]CC(O)C1 + hydrogen atom ([H])	99.5
C-O	O=[N+]([O-])OC1C[CH]CCC1 + hydroxyl radical ([OH])	95.6
C-H	O=[N+]([O-])OC1CCC[C](O)C1 + hydrogen atom ([H])	94.4
C-O	[O][N+](=O)[O-] + OC1C[CH]CCC1	84.6
N-O	O=[N+][O-] + [O]C1CCCC(O)C1	41.3

### COC=C(C)COC

bond	radicals formed	bond dissociation enthalpy (kcal/mol)
C-H	CO[C]=C(C)COC + hydrogen atom ([H])	108.5
C-C	COC=[C]COC + methyl radical ([CH3])	100.5
C-O	methoxy radical (C[O]) + [CH]=C(C)COC	99.5
C-H	[CH2]OC=C(C)COC + hydrogen atom ([H])	96.6
C-H	[CH2]OCC(C)=COC + hydrogen atom ([H])	95.9
C-C	C[C]=COC + [CH2]OC	95.8
C-H	[CH2]C(=COC)COC + hydrogen atom ([H])	87.1
C-O	COC=C(C)C[O] + methyl radical ([CH3])	84.0
C-H	CO[CH]C(C)=COC + hydrogen atom ([H])	82.2
C-O	[CH2]C(C)=COC + methoxy radical (C[O])	70.6
C-O	methyl radical ([CH3]) + COCC(C)=C[O]	57.7

### C#Cc1cc(SC)c(C(=O)O)o1

bond	radicals formed	bond dissociation enthalpy (kcal/mol)
C-C	[C]#C + CSc1c[c]oc1C(=O)O	145.5
C-H	[C]#Cc1cc(SC)c(C(=O)O)o1 + hydrogen atom ([H])	128.1
C-H	C#Cc1[c]c(SC)c(C(=O)O)o1 + hydrogen atom ([H])	121.6
C-C	C#Cc1cc(SC)[c]o1 + O=[C]O	112.4
O-H	C#Cc1cc(SC)c(C([O])=O)o1 + hydrogen atom ([H])	109.4
C-O	C#Cc1cc(SC)c([C]=O)o1 + hydroxyl radical ([OH])	107.7
C-H	C#Cc1cc(S[CH2])c(C(=O)O)o1 + hydrogen atom ([H])	96.5
C-S	C#Cc1c[c]c(C(=O)O)o1 + C[S]	92.8
C-S	C#Cc1cc([S])c(C(=O)O)o1 + methyl radical ([CH3])	66.5

### COC(=O)C(=O)CC(=O)CO

bond	radicals formed	bond dissociation enthalpy (kcal/mol)
O-H	COC(=O)C(=O)CC(=O)C[O] + hydrogen atom ([H])	108.5
C-H	[CH2]OC(=O)C(=O)CC(=O)CO + hydrogen atom ([H])	99.9
C-O	methoxy radical (C[O]) + O=[C]C(=O)CC(=O)CO	98.5
C-H	COC(=O)C(=O)[CH]C(=O)CO + hydrogen atom ([H])	91.7
C-O	[CH2]C(=O)CC(=O)C(=O)OC + hydroxyl radical ([OH])	89.8
C-C	COC(=O)C(=O)C[C]=O + [CH2]O	83.4
C-C	CO[C]=O + O=[C]CC(=O)CO	81.4
C-H	COC(=O)C(=O)CC(=O)[CH]O + hydrogen atom ([H])	80.9
C-C	[CH2]C(=O)C(=O)OC + O=[C]CO	78.2
C-C	COC(=O)[C]=O + [CH2]C(=O)CO	78.1

### NC(CO)C(=O)OCCl

bond	radicals formed	bond dissociation enthalpy (kcal/mol)
O-H	NC(C[O])C(=O)OCCl + hydrogen atom ([H])	108.6
N-H	[NH]C(CO)C(=O)OCCl + hydrogen atom ([H])	102.4
C-H	NC(CO)C(=O)O[CH]Cl + hydrogen atom ([H])	98.9
C-O	[CH2]C(N)C(=O)OCCl + hydroxyl radical ([OH])	97.4
C-O	NC([C]=O)CO + [O]CCl	96.6
C-H	NC([CH]O)C(=O)OCCl + hydrogen atom ([H])	94.4
C-C	N[CH]CO + O=[C]OCCl	88.5
C-N	amino radical ([NH2]) + O=C([CH]CO)OCCl	82.5
C-Cl	[CH2]OC(=O)C(N)CO + chlorine atom ([Cl])	82.5
C-H	N[C](CO)C(=O)OCCl + hydrogen atom ([H])	80.8
C-C	N[CH]C(=O)OCCl + [CH2]O	70.3

### COC(=O)C=[N+]=[N-]

bond	radicals formed	bond dissociation enthalpy (kcal/mol)
C-H	COC(=O)[C]=[N+]=[N-] + hydrogen atom ([H])	105.8
C-H	[CH2]OC(=O)C=[N+]=[N-] + hydrogen atom ([H])	99.2
C-O	methoxy radical (C[O]) + [N-]=[N+]=C[C]=O	97.1
C-C	CO[C]=O + [CH]=[N+]=[N-]	95.8
C-O	methyl radical ([CH3]) + [N-]=[N+]=CC([O])=O	88.9